Reaction energies, calculated (isolated molecules, 298.15 K, machine-learned potential, ±3 kJ/mol)

reaction: ΔH (kJ/mol); Gibbs energy of reaction (kJ/mol)
- N#CC(CC(F)F)N=O + methane (C) -> hydrogen cyanide (C#N) + CC(CC(F)F)N=O: 5.7; 5.4
- N#CC(CC(F)F)N=O + chlorine (ClCl) -> N#CC(N=O)C(Cl)C(F)F + hydrogen chloride (Cl): -100.0; -96.6
- N#CC(CC(F)F)N=O + water (O) -> NC(=O)C(CC(F)F)N=O: -96.5; -47.0
- N#CC(CC(F)F)N=O + methane (C) -> CCC(F)F + N#CCN=O: 11.2; 1.3
- CS(=O)(=O)C(Br)CO + chlorine (ClCl) -> O=S(=O)(CCl)C(Br)CO + hydrogen chloride (Cl): -93.4; -90.3
- CS(=O)(=O)C(Br)CO -> C=C(Br)S(C)(=O)=O + water (O): 52.9; 4.8
- CS(=O)(=O)C(Br)CO + chlorine (ClCl) -> CS(=O)(=O)C(Cl)(Br)CO + hydrogen chloride (Cl): -99.3; -95.5
- CS(=O)(=O)C(Br)CO -> CS(=O)(=O)C(Br)C=O + hydrogen ([H][H]): 100.1; 60.8